Computed geometry and vibrations of C[C@H](CBr)C(N)=O, C4H8BrNO (gas phase, Å, at the energy minimum)

15
C[C@H](CBr)C(N)=O C4H8BrNO
O 0.0656 -1.8165 0.8310
H -1.8379 0.8150 -1.4056
N 0.6235 -0.0397 2.1164
C 0.7643 0.0200 -1.3728
H -2.2334 0.4074 0.2671
H 0.9666 -0.6584 2.8305
C -0.1152 0.3413 -0.1813
H 0.0649 1.3715 0.1299
H 0.7077 -1.0358 -1.6193
Br 2.6390 0.3900 -0.9944
C -1.5820 0.1643 -0.5708
C 0.2132 -0.6167 0.9554
H 0.5101 0.6298 -2.2334
H -1.7652 -0.8699 -0.8553
H 0.9787 0.8978 2.1026

Harmonic vibrations (cm^-1): 41, 79, 162, 227, 254, 274, 308, 388, 459, 572, 611, 675, 754, 781, 899, 952, 1044, 1084, 1110, 1150, 1198, 1258, 1299, 1341, 1409, 1437, 1474, 1500, 1512, 1634, 1773, 3046, 3062, 3102, 3125, 3137, 3175, 3591, 3726
Zero-point energy: 320.7 kJ/mol
Entropy at 298.15 K (vibrations below 60 cm^-1 counted as 60): 385.6 J/(mol K)
Rotational constants (GHz): 2.717, 1.044, 0.879